## Calculated effects of one substituent (gas phase, 298.15 K, ±0.5 kcal/mol)

### Bond dissociation enthalpy

substituent: molecule | product | bond dissociation enthalpy (kcal/mol)
H: O=C(O)c1ncccn1 | O=C(O)c1n[c]ccn1 + [H] | 107.4
ethyl: CCc1ccnc(C(=O)O)n1 | CCc1c[c]nc(C(=O)O)n1 + [H] | 107.8
methoxycarbonyl: COC(=O)c1ccnc(C(=O)O)n1 | COC(=O)c1c[c]nc(C(=O)O)n1 + [H] | 108.0
allyl: C=CCc1ccnc(C(=O)O)n1 | C=CCc1c[c]nc(C(=O)O)n1 + [H] | 108.1
bromo: O=C(O)c1nccc(Br)n1 | O=C(O)c1n[c]cc(Br)n1 + [H] | 108.2
aminomethyl: NCc1ccnc(C(=O)O)n1 | NCc1c[c]nc(C(=O)O)n1 + [H] | 108.3
benzyl: O=C(O)c1nccc(Cc2ccccc2)n1 | O=C(O)c1n[c]cc(Cc2ccccc2)n1 + [H] | 108.3
chloro: O=C(O)c1nccc(Cl)n1 | O=C(O)c1n[c]cc(Cl)n1 + [H] | 108.4
dimethylamino: CN(C)c1ccnc(C(=O)O)n1 | CN(C)c1c[c]nc(C(=O)O)n1 + [H] | 108.6
nitro: O=C(O)c1nccc([N+](=O)[O-])n1 | O=C(O)c1n[c]cc([N+](=O)[O-])n1 + [H] | 108.9
mercapto: O=C(O)c1nccc(S)n1 | O=C(O)c1n[c]cc(S)n1 + [H] | 108.9
methylthio: CSc1ccnc(C(=O)O)n1 | CSc1c[c]nc(C(=O)O)n1 + [H] | 109.0
acetamido: CC(=O)Nc1ccnc(C(=O)O)n1 | CC(=O)Nc1c[c]nc(C(=O)O)n1 + [H] | 109.4
methylsulfonyl: CS(=O)(=O)c1ccnc(C(=O)O)n1 | CS(=O)(=O)c1c[c]nc(C(=O)O)n1 + [H] | 109.4
methoxy: COc1ccnc(C(=O)O)n1 | COc1c[c]nc(C(=O)O)n1 + [H] | 109.6

### Deprotonation enthalpy

substituent: molecule | product | deprotonation enthalpy (kcal/mol)
carboxy: CC(CF)OC(=O)CC(=O)O | CC(CF)OC(=O)[CH-]C(=O)O | 332.3
acetyl: CC(=O)CC(=O)OC(C)CF | CC(=O)[CH-]C(=O)OC(C)CF | 340.1
2-thienyl: CC(CF)OC(=O)Cc1cccs1 | CC(CF)OC(=O)[CH-]c1cccs1 | 345.7
carboxymethyl: CC(CF)OC(=O)CCC(=O)O | CC(CF)OC(=O)[CH-]CC(=O)O | 348.5
2-oxopropyl: CC(=O)CCC(=O)OC(C)CF | CC(=O)C[CH-]C(=O)OC(C)CF | 358.1
methoxy: COCC(=O)OC(C)CF | CO[CH-]C(=O)OC(C)CF | 365.3
dimethylamino: CC(CF)OC(=O)CN(C)C | CC(CF)OC(=O)[CH-]N(C)C | 365.6
H: CC(=O)OC(C)CF | [CH2-]C(=O)OC(C)CF | 366.9

### Proton affinity

substituent: molecule | product | proton affinity (kcal/mol)
cyano: CN(CS)C(=O)CC#N | CN(CS)C(=[OH+])CC#N | 203.5
nitro: CN(CS)C(=O)C[N+](=O)[O-] | CN(CS)C(=[OH+])C[N+](=O)[O-] | 206.4
fluoro: CN(CS)C(=O)CF | CN(CS)C(=[OH+])CF | 209.9
bromo: CN(CS)C(=O)CBr | CN(CS)C(=[OH+])CBr | 210.5
hydroxy: CN(CS)C(=O)CO | CN(CS)C(=[OH+])CO | 213.4
mercapto: CN(CS)C(=O)CS | CN(CS)C(=[OH+])CS | 213.9
ethynyl: C#CCC(=O)N(C)CS | C#CCC(=[OH+])N(C)CS | 214.9
ethyl: CCCC(=O)N(C)CS | CCCC(=[OH+])N(C)CS | 216.4
isopropyl: CC(C)CC(=O)N(C)CS | CC(C)CC(=[OH+])N(C)CS | 216.7
vinyl: C=CCC(=O)N(C)CS | C=CCC(=[OH+])N(C)CS | 216.9
tert-butyl: CN(CS)C(=O)CC(C)(C)C | CN(CS)C(=[OH+])CC(C)(C)C | 218.6
methoxy: COCC(=O)N(C)CS | COCC(=[OH+])N(C)CS | 219.0
phenyl: CN(CS)C(=O)Cc1ccccc1 | CN(CS)C(=[OH+])Cc1ccccc1 | 219.7
hydroxymethyl: CN(CS)C(=O)CCO | CN(CS)C(=[OH+])CCO | 219.8
benzyl: CN(CS)C(=O)CCc1ccccc1 | CN(CS)C(=[OH+])CCc1ccccc1 | 220.1
cyclopropyl: CN(CS)C(=O)CC1CC1 | CN(CS)C(=[OH+])CC1CC1 | 220.1
acetyl: CC(=O)CC(=O)N(C)CS | CC(=O)CC(=[OH+])N(C)CS | 220.5
carbamoyl: CN(CS)C(=O)CC(N)=O | CN(CS)C(=[OH+])CC(N)=O | 222.6
amino: CN(CS)C(=O)CN | CN(CS)C(=[OH+])CN | 222.9
dimethylamino: CN(C)CC(=O)N(C)CS | CN(C)CC(=[OH+])N(C)CS | 226.1